## Computed electron affinities of radicals (gas phase, 298.15 K, from a machine-learned potential, ±2 kJ/mol)

| radical | anion | electron affinity (kJ/mol) |
| --- | --- | --- |
| O=C1[CH]CCCN1C1CC1 | O=C1[CH-]CCCN1C1CC1 | 125 |
| [O]N1CCCCC1=O | O=C1CCCCN1[O-] | 144 |
| O=C1[CH]C(c2ccccc2)CCN1C1CC1 | O=C1[CH-]C(c2ccccc2)CCN1C1CC1 | 159 |
| O=C1[CH]C(c2ccccc2)CCN1 | O=C1[CH-]C(c2ccccc2)CCN1 | 159 |
| O=C1[CH]CCCN1F | O=C1[CH-]CCCN1F | 166 |
| O=C1[CH]CCCN1O | O=C1[CH-]CCCN1O | 171 |
| O=C1[CH]CCCN1Cl | O=C1[CH-]CCCN1Cl | 172 |
| O=C1[CH]CCCN1Br | O=C1[CH-]CCCN1Br | 174 |
| O=C1[CH]CCCN1C(F)(F)F | O=C1[CH-]CCCN1C(F)(F)F | 178 |
| O=C1[CH]C(c2ccccc2)CCN1CO | O=C1[CH-]C(c2ccccc2)CCN1CO | 186 |
| O=C1[CH]C(c2ccccc2)CCN1[N+](=O)[O-] | O=C1[CH-]C(c2ccccc2)CCN1[N+](=O)[O-] | 237 |
| [O]CN1CCC(c2ccccc2)CC1=O | O=C1CC(c2ccccc2)CCN1C[O-] | 243 |
| O=C1CC(c2ccccc2)CC[N]1 | O=C1CC(c2ccccc2)CC[N-]1 | 245 |
| O=C1[CH]C([N+](=O)[O-])CCN1c1ccccc1 | O=C1[CH-]C([N+](=O)[O-])CCN1c1ccccc1 | 248 |
| O=C1[CH]C([N+](=O)[O-])CCN1F | O=C1[CH-]C([N+](=O)[O-])CCN1F | 270 |